## Computed bond strengths (gas phase, 298.15 K, ±0.5 kcal/mol)

### O=Cc1ccc(CO)o1

| bond | radicals formed | bond dissociation enthalpy (kcal/mol) |
| --- | --- | --- |
| C-H | O=Cc1c[c]c(CO)o1 + [H] | 120.4 |
| C-H | O=Cc1[c]cc(CO)o1 + [H] | 120.1 |
| C-C | O=Cc1cc[c]o1 + [CH2]O | 107.5 |
| C-C | [CH]=O + OCc1cc[c]o1 | 106.1 |
| O-H | [O]Cc1ccc(C=O)o1 + [H] | 105.9 |
| C-H | O=[C]c1ccc(CO)o1 + [H] | 90.9 |
| C-H | O=Cc1ccc([CH]O)o1 + [H] | 78.2 |
| C-O | [CH2]c1ccc(C=O)o1 + [OH] | 75.8 |

### CC(C)(C)C=CCCN

| bond | radicals formed | bond dissociation enthalpy (kcal/mol) |
| --- | --- | --- |
| C-H | CC(C)(C)[C]=CCCN + [H] | 108.2 |
| C-H | CC(C)(C)C=[C]CCN + [H] | 107.6 |
| C-H | [CH2]C(C)(C)C=CCCN + [H] | 102.3 |
| C-C | [CH]=CC(C)(C)C + [CH2]CN | 101.2 |
| N-H | CC(C)(C)C=CCC[NH] + [H] | 100.2 |
| C-C | C[C](C)C + [CH]=CCCN | 98.1 |
| C-H | CC(C)(C)C=CC[CH]N + [H] | 91.7 |
| C-H | CC(C)(C)C=C[CH]CN + [H] | 87.1 |
| C-N | [CH2]CC=CC(C)(C)C + [NH2] | 86.4 |
| C-C | [CH3] + C[C](C)C=CCCN | 73.4 |
| C-C | [CH2]C=CC(C)(C)C + [CH2]N | 68.7 |

### OC1COCOC1

| bond | radicals formed | bond dissociation enthalpy (kcal/mol) |
| --- | --- | --- |
| O-H | [O]C1COCOC1 + [H] | 107.5 |
| C-H | O[C]1COCOC1 + [H] | 98.7 |
| C-O | [OH] + [CH]1COCOC1 | 98.7 |
| C-H | OC1[CH]OCOC1 + [H] | 97.2 |
| C-H | OC1CO[CH]OC1 + [H] | 96.7 |

### CN(CC(F)F)N=O

| bond | radicals formed | bond dissociation enthalpy (kcal/mol) |
| --- | --- | --- |
| C-F | CN(C[CH]F)N=O + [F] | 120.7 |
| C-H | CN(C[C](F)F)N=O + [H] | 103.5 |
| C-H | CN([CH]C(F)F)N=O + [H] | 93.0 |
| C-H | [CH2]N(CC(F)F)N=O + [H] | 91.1 |
| C-C | [CH2]N(C)N=O + F[CH]F | 83.4 |
| C-N | C[N]N=O + [CH2]C(F)F | 69.9 |
| C-N | [CH3] + O=N[N]CC(F)F | 69.8 |
| N-N | C[N]CC(F)F + [N]=O | 45.2 |

### C#Cc1cccc(S)c1

| bond | radicals formed | bond dissociation enthalpy (kcal/mol) |
| --- | --- | --- |
| C-C | [C]#C + Sc1c[c]ccc1 | 139.4 |
| C-H | [C]#Cc1cccc(S)c1 + [H] | 131.0 |
| C-H | C#Cc1[c]ccc(S)c1 + [H] | 114.7 |
| C-H | C#Cc1[c]c(S)ccc1 + [H] | 114.1 |
| C-H | C#Cc1cc[c]c(S)c1 + [H] | 113.2 |
| C-H | C#Cc1c[c]cc(S)c1 + [H] | 112.9 |
| C-S | C#Cc1c[c]ccc1 + [SH] | 87.7 |
| S-H | C#Cc1cccc([S])c1 + [H] | 80.9 |